Calculated tautomers (isolated molecules, 298.15 K, ±2 kJ/mol)

tautomer A: tautomer B | ΔH (A to B) (kJ/mol) | ΔG (A to B) (kJ/mol)
CS(=O)(=O)C=C(O)C=C(N)O: CS(=O)(=O)CC(=O)CC(N)=O | -66 | -69
CS(=O)(=O)CC(O)=CC(N)=O: CS(=O)(=O)CC(=O)CC(N)=O | 6 | 6
CS(=O)(=O)CC(=O)CC(=N)O: CS(=O)(=O)CC(=O)CC(N)=O | -56 | -55
CS(=O)(=O)CC(=O)C=C(N)O: CS(=O)(=O)CC(=O)CC(N)=O | -9 | -10
CS(=O)(=O)C=C(O)CC1CC1: CS(=O)(=O)CC(=O)CC1CC1 | -16 | -18
CS(=O)(=O)CC(O)=CC1CC1: CS(=O)(=O)CC(=O)CC1CC1 | -27 | -28
CS(=O)(=O)C=C(O)CC=O: CS(=O)(=O)CC(=O)CC=O | -18 | -20
CS(=O)(=O)CC(O)=CC=O: CS(=O)(=O)CC(=O)CC=O | 11 | 6
CS(=O)(=O)C=C(O)C=CO: CS(=O)(=O)CC(=O)CC=O | -17 | -23
CS(=O)(=O)CC(=O)C=CO: CS(=O)(=O)CC(=O)CC=O | 14 | 11
CS(=O)(=O)C=C(O)CCN: CS(=O)(=O)CC(=O)CCN | -20 | -18
CS(=O)(=O)CC(O)=CCN: CS(=O)(=O)CC(=O)CCN | -25 | -24
CS(=O)(=O)CC(O)=CCO: CS(=O)(=O)CC(=O)CCO | -40 | -34
CS(=O)(=O)C=C(O)CCO: CS(=O)(=O)CC(=O)CCO | -21 | -20
CS(=O)(=O)CC(O)=CCc1ccccc1: CS(=O)(=O)CC(=O)CCc1ccccc1 | -34 | -34
CS(=O)(=O)C=C(O)CCc1ccccc1: CS(=O)(=O)CC(=O)CCc1ccccc1 | -16 | -17
CS(=O)(=O)C=C(O)COO: CS(=O)(=O)CC(=O)COO | -24 | -22
CS(=O)(=O)CC(O)=COO: CS(=O)(=O)CC(=O)COO | -38 | -38
CS(=O)(=O)C=C(O)CO[N+](=O)[O-]: CS(=O)(=O)CC(=O)CO[N+](=O)[O-] | -14 | -16
CS(=O)(=O)CC(O)=CO[N+](=O)[O-]: CS(=O)(=O)CC(=O)CO[N+](=O)[O-] | -30 | -31
CS(=O)(=O)C=C(O)CS(C)(=O)=O: CS(=O)(=O)CC(=O)CS(C)(=O)=O | -14 | -15
CS(=O)(=O)C=C(O)Cc1ccccc1: CS(=O)(=O)CC(=O)Cc1ccccc1 | -16 | -18
CS(=O)(=O)CC(O)=Cc1ccccc1: CS(=O)(=O)CC(=O)Cc1ccccc1 | -21 | -23
CS(=O)(=O)OC=C(O)CCc1ccccc1: CS(=O)(=O)OCC(=O)CCc1ccccc1 | -26 | -29
CS(=O)(=O)OCC(O)=CCc1ccccc1: CS(=O)(=O)OCC(=O)CCc1ccccc1 | -32 | -34
CS(=O)C=C(O)CCC#N: CS(=O)CC(=O)CCC#N | -15 | -16
CS(=O)CC(O)=CCC#N: CS(=O)CC(=O)CCC#N | -25 | -26